Tautomers (calculated, isolated molecules, 298.15 K, ±1.5 kJ/mol):

tautomer A,tautomer B,ΔH (A to B) (kJ/mol),ΔG (A to B) (kJ/mol)
OC=C1CCCO1,O=CC1CCCO1,-17,-18
C=C(O)CC1CCN1,CC(=O)CC1CCN1,-35,-41
CC(O)=CC1CCN1,CC(=O)CC1CCN1,-32,-35
C=C(O)OC1CCN1,CC(=O)OC1CCN1,-103,-109
COC(O)=C1CCN1,COC(=O)C1CCN1,-124,-122